**Conformers (computed, gas phase, atoms numbered as in the SMILES, hydrogens last, machine-learned potential, ±0.004 eV)**

**CO[C@@]12[C@@H](CCC[C@@H]1N)CCN[C@@H]2C(F)(F)F**

| conformer | shape | ΔE (eV) |
| --- | --- | --- |
| 1 | C1-O2-C3-C4 -167°; C7-C8-N9-H29 -37°; N12-C13-C14-F15 158°; O2 on C3 axial; C13 on C3 equatorial; C10 on C4 axial; N9 on C8 axial; O2 on C3 equatorial; C8 on C3 axial; C5 on C4 equatorial; C14 on C13 axial; hydrogen bond N9-H···N12 2.13 Å | 0.000 |
| 2 | C1-O2-C3-C4 31°; C7-C8-N9-H29 -166°; N12-C13-C14-F15 47°; O2 on C3 axial; C13 on C3 equatorial; C10 on C4 axial; N9 on C8 axial; O2 on C3 equatorial; C8 on C3 axial; C5 on C4 equatorial; C14 on C13 axial; hydrogen bond N9-H···N12 2.12 Å | 0.045 |
| 3 | C1-O2-C3-C4 -71°; C7-C8-N9-H29 66°; N12-C13-C14-F15 52°; O2 on C3 equatorial; C13 on C3 axial; C10 on C4 equatorial; N9 on C8 equatorial; O2 on C3 axial; C8 on C3 equatorial; C5 on C4 axial; C14 on C13 equatorial | 0.054 |
| 4 | C1-O2-C3-C4 30°; C7-C8-N9-H29 -37°; N12-C13-C14-F15 165°; O2 on C3 axial; C13 on C3 equatorial; C10 on C4 axial; N9 on C8 axial; O2 on C3 equatorial; C8 on C3 axial; C5 on C4 equatorial; C14 on C13 axial; hydrogen bond N9-H···N12 2.13 Å | 0.113 |
| 5 | C1-O2-C3-C4 43°; C7-C8-N9-H29 145°; N12-C13-C14-F15 -179° | 0.137 |

**CO[C@@]12[C@@H](CCC[C@@H]1N)CCN[C@H]2C(F)(F)F**

| conformer | shape | ΔE (eV) |
| --- | --- | --- |
| 1 | C1-O2-C3-C4 50°; C7-C8-N9-H29 -171°; N12-C13-C14-F15 62°; O2 on C3 axial; C13 on C3 equatorial; C10 on C4 axial; N9 on C8 axial; O2 on C3 equatorial; C8 on C3 axial; C5 on C4 equatorial; C14 on C13 equatorial; hydrogen bond N9-H···N12 2.21 Å | 0.000 |
| 2 | C1-O2-C3-C4 51°; C7-C8-N9-H29 -160°; N12-C13-C14-F15 -175°; O2 on C3 axial; C13 on C3 equatorial; C10 on C4 axial; N9 on C8 axial; O2 on C3 equatorial; C8 on C3 axial; C5 on C4 equatorial; C14 on C13 equatorial; hydrogen bond N9-H···N12 2.26 Å | 0.095 |
| 3 | C1-O2-C3-C4 -155°; C7-C8-N9-H29 -166°; N12-C13-C14-F15 74°; O2 on C3 axial; C13 on C3 equatorial; C10 on C4 axial; N9 on C8 axial; O2 on C3 equatorial; C8 on C3 axial; C5 on C4 equatorial; C14 on C13 equatorial; hydrogen bond N9-H···N12 2.15 Å | 0.133 |
| 4 | C1-O2-C3-C4 -47°; C7-C8-N9-H29 -58°; N12-C13-C14-F15 -168°; O2 on C3 equatorial; C13 on C3 axial; C10 on C4 equatorial; N9 on C8 equatorial; O2 on C3 axial; C8 on C3 equatorial; C5 on C4 axial; C14 on C13 axial | 0.197 |
| 5 | C1-O2-C3-C4 -154°; C7-C8-N9-H29 -42°; N12-C13-C14-F15 74°; O2 on C3 axial; C13 on C3 equatorial; C10 on C4 axial; N9 on C8 axial; O2 on C3 equatorial; C8 on C3 axial; C5 on C4 equatorial; C14 on C13 equatorial; hydrogen bond N9-H···N12 2.22 Å | 0.210 |

**CO[C@@]12[C@H](CCC[C@@H]1N)CCN[C@@H]2C(F)(F)F**

| conformer | shape | ΔE (eV) |
| --- | --- | --- |
| 1 | C1-O2-C3-C4 55°; C7-C8-N9-H29 147°; N12-C13-C14-F15 172°; O2 on C3 axial; C13 on C3 equatorial; C10 on C4 equatorial; N9 on C8 axial; O2 on C3 axial; C8 on C3 equatorial; C5 on C4 equatorial; C14 on C13 equatorial | 0.000 |
| 2 | C1-O2-C3-C4 57°; C7-C8-N9-H29 96°; N12-C13-C14-F15 58°; O2 on C3 axial; C13 on C3 equatorial; C10 on C4 equatorial; N9 on C8 axial; O2 on C3 axial; C8 on C3 equatorial; C5 on C4 equatorial; C14 on C13 equatorial | 0.015 |
| 3 | C1-O2-C3-C4 175°; C7-C8-N9-H29 149°; N12-C13-C14-F15 -53°; O2 on C3 axial; C13 on C3 equatorial; C10 on C4 equatorial; N9 on C8 axial; O2 on C3 axial; C8 on C3 equatorial; C5 on C4 equatorial; C14 on C13 equatorial | 0.064 |
| 4 | C1-O2-C3-C4 -159°; C7-C8-N9-H29 -73°; N12-C13-C14-F15 -53°; O2 on C3 axial; C13 on C3 equatorial; C10 on C4 equatorial; N9 on C8 axial; O2 on C3 axial; C8 on C3 equatorial; C5 on C4 equatorial; C14 on C13 equatorial | 0.107 |
| 5 | C1-O2-C3-C4 -175°; C7-C8-N9-H29 -72°; N12-C13-C14-F15 179°; O2 on C3 axial; C13 on C3 equatorial; C10 on C4 equatorial; N9 on C8 axial; O2 on C3 axial; C8 on C3 equatorial; C5 on C4 equatorial; C14 on C13 equatorial | 0.118 |

**COCCO/C=C/CO**

| conformer | shape | ΔE (eV) |
| --- | --- | --- |
| 1 | C1-O2-C3-C4 -180°; O2-C3-C4-O5 -179°; C3-C4-O5-C6 -180°; C4-O5-C6-C7 1°; C6-C7-C8-O9 117° | 0.000 |
| 2 | C1-O2-C3-C4 82°; O2-C3-C4-O5 177°; C3-C4-O5-C6 -180°; C4-O5-C6-C7 -1°; C6-C7-C8-O9 -117° | 0.058 |
| 3 | C1-O2-C3-C4 177°; O2-C3-C4-O5 -71°; C3-C4-O5-C6 179°; C4-O5-C6-C7 3°; C6-C7-C8-O9 117° | 0.069 |
| 4 | C1-O2-C3-C4 175°; O2-C3-C4-O5 -75°; C3-C4-O5-C6 95°; C4-O5-C6-C7 -9°; C6-C7-C8-O9 116° | 0.069 |
| 5 | C1-O2-C3-C4 76°; O2-C3-C4-O5 -80°; C3-C4-O5-C6 179°; C4-O5-C6-C7 0°; C6-C7-C8-O9 114° | 0.088 |

**COCCO/C=C\CO**

| conformer | shape | ΔE (eV) |
| --- | --- | --- |
| 1 | C1-O2-C3-C4 -74°; O2-C3-C4-O5 -59°; C3-C4-O5-C6 95°; C4-O5-C6-C7 -130°; C6-C7-C8-O9 95°; hydrogen bond O9-H···O2 1.97 Å | 0.000 |
| 2 | C1-O2-C3-C4 175°; O2-C3-C4-O5 -71°; C3-C4-O5-C6 83°; C4-O5-C6-C7 -173°; C6-C7-C8-O9 117° | 0.012 |
| 3 | C1-O2-C3-C4 174°; O2-C3-C4-O5 -74°; C3-C4-O5-C6 81°; C4-O5-C6-C7 -175°; C6-C7-C8-O9 -57° | 0.018 |
| 4 | C1-O2-C3-C4 175°; O2-C3-C4-O5 -67°; C3-C4-O5-C6 -74°; C4-O5-C6-C7 153°; C6-C7-C8-O9 110° | 0.052 |
| 5 | C1-O2-C3-C4 82°; O2-C3-C4-O5 -75°; C3-C4-O5-C6 179°; C4-O5-C6-C7 -171°; C6-C7-C8-O9 121° | 0.065 |

**N#C[C@@H]1SCCCSC[C@@]1(Cc1nncn1C=O)/C(Cl)=N/O**

| conformer | shape | ΔE (eV) |
| --- | --- | --- |
| 1 | C9-C10-C11-C12 56°; C10-C11-C12-N13 -69°; C15-N16-C17-O18 0°; C9-C10-C19-Cl20 54°; C19-N21-O22-H36 1° | 0.000 |
| 2 | C9-C10-C11-C12 -72°; C10-C11-C12-N13 66°; C15-N16-C17-O18 156°; C9-C10-C19-Cl20 -63°; C19-N21-O22-H36 -178° | 0.031 |
| 3 | C9-C10-C11-C12 -60°; C10-C11-C12-N13 77°; C15-N16-C17-O18 -173°; C9-C10-C19-Cl20 167°; C19-N21-O22-H36 -177° | 0.084 |
| 4 | C9-C10-C11-C12 -169°; C10-C11-C12-N13 83°; C15-N16-C17-O18 -20°; C9-C10-C19-Cl20 58°; C19-N21-O22-H36 174° | 0.118 |
| 5 | C9-C10-C11-C12 57°; C10-C11-C12-N13 -2°; C15-N16-C17-O18 0°; C9-C10-C19-Cl20 -142°; C19-N21-O22-H36 177° | 0.123 |